Reaction enthalpies from bond strengths (calculated, gas phase, 298.15 K, bond dissociation enthalpies in kJ/mol, machine-learned potential, ±2 kJ/mol)

N#CCNC(=O)C(N)O + [H][H] -> C#N + CNC(=O)C(N)O; broken C-C in N#CCNC(=O)C(N)O 458.0, H-H in [H][H] 435.4; formed C-H in C#N 528.3, C-H in CNC(=O)C(N)O 391.9; ΔH 893.4 - 920.2 = -26.8 kJ/mol